Reaction enthalpies from bond strengths (computed, isolated molecules, 298.15 K, bond dissociation enthalpies in kJ/mol, ±2 kJ/mol)

3-ethylpyridine, CCc1cccnc1 + chloromethane, CCl → 3-methylpyridine, Cc1cccnc1 + chloroethane, CCCl; broken C-C in 3-ethylpyridine, CCc1cccnc1 430.0, C-Cl in chloromethane, CCl 349.7; formed C-C in 3-methylpyridine, Cc1cccnc1 434.2, C-Cl in chloroethane, CCCl 354.2; ΔH 779.7 - 788.4 = -8.7 kJ/mol

CCc1cccnc1C(F)(F)F + methane, C → Cc1cccnc1C(F)(F)F + ethane, CC; broken C-C in CCc1cccnc1C(F)(F)F 430.1, C-H in methane, C 438.0; formed C-C in Cc1cccnc1C(F)(F)F 435.4, C-H in ethane, CC 422.8; ΔH 868.1 - 858.2 = 9.9 kJ/mol

2-dimethylaminopyridine, CN(C)c1ccccn1 + hydrogen sulfide, S → CN(C)c1cc(S)ccn1 + hydrogen, [H][H]; broken C-H in 2-dimethylaminopyridine, CN(C)c1ccccn1 467.1, S-H in hydrogen sulfide, S 380.5; formed C-S in CN(C)c1cc(S)ccn1 367.8, H-H in hydrogen, [H][H] 435.4; ΔH 847.6 - 803.2 = 44.4 kJ/mol